Isomers (calculated, isolated molecules, 298.15 K)

C9H13N5O2S (±1.1 kJ/mol)

isomer,ΔH relative to the lowest isomer listed (kJ/mol)
CS(=O)(=O)[C@@H]1CCN[C@H]1/N=C/c1nccnn1,0.0
CS(=O)(=O)[C@@H]1CCN[C@@H]1/N=C/c1nccnn1,7.3
CS(=O)(=O)[C@@H]1CCN[C@H]1/N=C\c1nccnn1,11.8
CS(=O)(=O)[C@@H]1CCN[C@@H]1/N=C\c1nccnn1,24.1

C10H12O2 (±0.9 kJ/mol)

isomer,ΔH relative to the lowest isomer listed (kJ/mol)
CO/C=C(/c1ccco1)C1CC1,0.0
CO/C=C(\c1ccco1)C1CC1,0.1

C6H10O2 (±0.8 kJ/mol)

isomer,ΔH relative to the lowest isomer listed (kJ/mol)
CC(=O)C/C=C\CO,0.0
CC(=O)C/C=C/CO,1.3

C5H6ClF3OS (±0.9 kJ/mol)

isomer,ΔH relative to the lowest isomer listed (kJ/mol)
CC[C@@]1(F)S[C@@]1(Cl)OC(F)F,0.0
CC[C@@]1(F)S[C@]1(Cl)OC(F)F,2.1

C5H10N2O (±1.5 kJ/mol)

isomer,ΔH relative to the lowest isomer listed (kJ/mol)
NC(=O)N1CCCC1,0.0
NC(=O)[C@@H]1CCNC1,32.6
NN1CC[C@@H](C=O)C1,212.1

C8H12O2 (±1.9 kJ/mol)

isomer,ΔH relative to the lowest isomer listed (kJ/mol)
C=COC(=O)CC1CCC1,0.0
C#CCC[C@@H](C)OC(C)=O,5.5
C#CCCC(=O)OC(C)C,7.6
C#CCCOC(=O)CCC,26.1
C#CCC(=O)OCC(C)C,29.6

C9H9NO2 (±0.9 kJ/mol)

isomer,ΔH relative to the lowest isomer listed (kJ/mol)
C=C/C=C(\C#N)C(=O)CC(C)=O,0.0
C=C/C=C(/C#N)C(=O)CC(C)=O,10.0

C11H8N4O2 (±3 kJ/mol)

isomer,ΔH relative to the lowest isomer listed (kJ/mol)
O=C(Cn1cncn1)c1cccc2ocnc12,0.0
O=C(Cc1cnno1)n1cnc2ccccc21,79.2
CC(=O)Nc1nc(C#Cc2ccccn2)no1,174.8
COC(=O)n1ncc(C#Cc2cccnc2)n1,201.3
O=C(Cn1cccn1)c1cccc2nonc12,259.0